## Reaction enthalpies from bond strengths, calculated (gas phase, 298.15 K, bond dissociation enthalpies in kcal/mol, ±0.5 kcal/mol)

C=CC(c1ccccc1)C1CCC1 + BrBr (bromine) -> BrC(c1ccccc1)C1CCC1 + C=CBr
Broken: C-C in C=CC(c1ccccc1)C1CCC1 87.7, Br-Br in BrBr (bromine) 46.0
Formed: C-Br in BrC(c1ccccc1)C1CCC1 60.0, C-Br in C=CBr 79.8
ΔH = 133.7 - 139.8 = -6.1 kcal/mol

C=CN1CCOC(SC)C1 + F (hydrogen fluoride) -> CF (fluoromethane) + C=CN1CCOC(S)C1
Broken: C-S in C=CN1CCOC(SC)C1 74.2, F-H in F (hydrogen fluoride) 136.3
Formed: C-F in CF (fluoromethane) 110.3, S-H in C=CN1CCOC(S)C1 88.0
ΔH = 210.5 - 198.3 = 12.2 kcal/mol

C=CCOC=CCC#N + [H][H] (hydrogen) -> C#N (hydrogen cyanide) + C=CCOC=CC
Broken: C-C in C=CCOC=CCC#N 104.4, H-H in [H][H] (hydrogen) 104.1
Formed: C-H in C#N (hydrogen cyanide) 126.3, C-H in C=CCOC=CC 85.8
ΔH = 208.5 - 212.1 = -3.6 kcal/mol

CC(=O)c1cncc(CO)c1 + S (hydrogen sulfide) -> CC(=O)c1cncc(S)c1 + CO (methanol)
Broken: C-C in CC(=O)c1cncc(CO)c1 99.3, S-H in S (hydrogen sulfide) 90.9
Formed: C-S in CC(=O)c1cncc(S)c1 87.8, C-H in CO (methanol) 96.0
ΔH = 190.2 - 183.8 = 6.4 kcal/mol

CSC1CCN(S(C)(=O)=O)C(=O)C1 + [H][H] (hydrogen) -> CS(=O)(=O)N1CCCCC1=O + CS (methanethiol)
Broken: C-S in CSC1CCN(S(C)(=O)=O)C(=O)C1 70.8, H-H in [H][H] (hydrogen) 104.1
Formed: C-H in CS(=O)(=O)N1CCCCC1=O 98.0, S-H in CS (methanethiol) 86.1
ΔH = 174.9 - 184.1 = -9.2 kcal/mol

CC(=O)NC(F)Cl + BrBr (bromine) -> O=C(CBr)NC(F)Cl + Br (hydrogen bromide)
Broken: C-H in CC(=O)NC(F)Cl 98.5, Br-Br in BrBr (bromine) 46.0
Formed: C-Br in O=C(CBr)NC(F)Cl 65.1, H-Br in Br (hydrogen bromide) 87.2
ΔH = 144.5 - 152.3 = -7.8 kcal/mol

ONC1CCNCC1 + Cl (hydrogen chloride) -> ONC1CCNC(Cl)C1 + [H][H] (hydrogen)
Broken: C-H in ONC1CCNCC1 91.4, Cl-H in Cl (hydrogen chloride) 103.0
Formed: C-Cl in ONC1CCNC(Cl)C1 82.9, H-H in [H][H] (hydrogen) 104.1
ΔH = 194.4 - 187.0 = 7.4 kcal/mol